## Reaction enthalpies from bond strengths (calculated, isolated molecules, 298.15 K, bond dissociation enthalpies in kcal/mol, ±0.6 kcal/mol)

COC(=O)NC(=O)Nc1cccs1 + N → COC(=O)NC(=O)NN + c1ccsc1: ΔH 26.3 kcal/mol
  broken: N-C in COC(=O)NC(=O)Nc1cccs1 116.3, N-H in N 107.2
  formed: N-N in COC(=O)NC(=O)NN 79.3, C-H in c1ccsc1 117.9